Reaction enthalpies from bond strengths, computed (isolated molecules, 298.15 K, bond dissociation enthalpies in kJ/mol, ±2 kJ/mol)

Fc1ccc(-c2cnc[nH]2)cc1 + ClCl → Fc1ccc(-c2cnc[nH]2)c(Cl)c1 + Cl: ΔH -117.5 kJ/mol
  broken: C-H in Fc1ccc(-c2cnc[nH]2)cc1 468.6, Cl-Cl in ClCl 242.0
  formed: C-Cl in Fc1ccc(-c2cnc[nH]2)c(Cl)c1 397.0, H-Cl in Cl 431.1

Fc1cnc[nH]1 + CCl → C + Fc1cnc(Cl)[nH]1: ΔH -11.7 kJ/mol
  broken: H-C in Fc1cnc[nH]1 486.9, C-Cl in CCl 349.7
  formed: H-C in C 438.0, C-Cl in Fc1cnc(Cl)[nH]1 410.3